Tautomers, calculated (isolated molecules, 298.15 K, ±2 kJ/mol):

tautomer A               tautomer B               ΔH (A to B) (kJ/mol)  ΔG (A to B) (kJ/mol)  B at equilibrium (%)
CC(C)(C=C(N)O)Cc1ccccc1  CC(C)(CC(N)=O)Cc1ccccc1  -103                  -105                  >99
CC(C)(CC(=N)O)Cc1ccccc1  CC(C)(CC(N)=O)Cc1ccccc1  -51                   -55                   >99
N#CC(O)=C(O)OC=C(O)O     N#CC(O)C(=O)OCC(=O)O     -181                  -179                  >99
N#CC(O)C(=O)OC=C(O)O     N#CC(O)C(=O)OCC(=O)O     -107                  -104                  >99
N#CC(=O)C(O)OCC(=O)O     N#CC(O)C(=O)OCC(=O)O     -76                   -75                   >99
N#CC(O)=C(O)OCC(=O)O     N#CC(O)C(=O)OCC(=O)O     -87                   -88                   >99
O=CC(O)CC=Cc1ccccc1      O=C(C=CCc1ccccc1)CO      -16                   -16                   >99
O=C(CO)CC=Cc1ccccc1      O=C(C=CCc1ccccc1)CO      -2                    -1                    57
OC=C(O)C=CCc1ccccc1      O=C(C=CCc1ccccc1)CO      -34                   -35                   >99
OCC(O)=CC=Cc1ccccc1      O=C(C=CCc1ccccc1)CO      -29                   -29                   >99